# Calculated reaction enthalpies from bond strengths (isolated molecules, 298.15 K, bond dissociation enthalpies in kJ/mol, ±2 kJ/mol)

CBC=O + BrBr -> CBBr + O=CBr; broken B-C in CBC=O 364, Br-Br in BrBr 192; formed B-Br in CBBr 449, C-Br in O=CBr 283; ΔH 556 - 732 = -176 kJ/mol

CC(C)c1cccc(C(=O)CC=O)c1 + OO -> CO + CC(O)c1cccc(C(=O)CC=O)c1; broken C-C in CC(C)c1cccc(C(=O)CC=O)c1 322, O-O in OO 210; formed C-O in CO 384, C-O in CC(O)c1cccc(C(=O)CC=O)c1 349; ΔH 532 - 733 = -201 kJ/mol

NCC1COC(Cl)C1 + Cl -> NCl + CC1COC(Cl)C1; broken N-C in NCC1COC(Cl)C1 360, Cl-H in Cl 431; formed N-Cl in NCl 256, C-H in CC1COC(Cl)C1 425; ΔH 791 - 681 = 110 kJ/mol